## Geometry and vibrations, computed (isolated molecules, Å, at the energy minimum)

### C=CCC[C@@H](O)COC, C7H14O2

Vibrational wavenumbers, cm⁻¹: 62, 65, 88, 108, 141, 174, 210, 236, 269, 339, 393, 435, 478, 539, 561, 612, 786, 902, 926, 928, 978, 984, 1023, 1028, 1086, 1105, 1131, 1154, 1182, 1189, 1204, 1232, 1271, 1290, 1303, 1330, 1332, 1371, 1407, 1421, 1457, 1465, 1482, 1482, 1492, 1501, 1507, 1522, 1693, 2983, 2990, 3001, 3018, 3031, 3032, 3059, 3065, 3085, 3144, 3144, 3156, 3239, 3810
Zero-point energy: 536.1 kJ/mol
Entropy at 298.15 K (vibrations below 60 cm^-1 counted as 60): 433.4 J/(mol K)
Rotational constants (GHz): 4.598, 0.595, 0.549

23
C7H14O2
H 0.090 0.032 1.426
H 1.356 -3.385 -3.172
H -0.653 3.708 2.133
C -0.115 2.073 0.772
H -0.475 2.607 -0.113
C 0.379 0.080 -0.683
H -1.696 0.903 2.774
O 1.772 0.309 -0.542
H -0.947 -1.577 -1.060
H -0.266 -3.472 -2.453
H -1.376 0.349 0.499
H 0.460 -1.963 -0.034
H 2.198 -0.165 -1.262
H -1.975 2.466 3.710
H 0.954 2.288 0.827
C 0.123 -1.392 -0.908
H 1.171 -3.732 -1.438
C -1.525 1.966 2.864
C -0.791 2.643 1.981
C 0.770 -3.167 -2.285
H 0.002 0.631 -1.554
C -0.310 0.580 0.569
O 0.856 -1.780 -2.052

### C=CCCC(O)O, C5H10O2

Vibrational wavenumbers, cm⁻¹: 61, 115, 166, 247, 308, 350, 393, 428, 472, 560, 632, 677, 811, 894, 933, 946, 954, 1030, 1044, 1059, 1113, 1154, 1226, 1251, 1284, 1322, 1338, 1364, 1402, 1428, 1458, 1476, 1485, 1495, 1688, 3038, 3046, 3060, 3097, 3107, 3137, 3146, 3236, 3764, 3835
Zero-point energy: 389.0 kJ/mol
Entropy at 298.15 K (vibrations below 60 cm^-1 counted as 60): 364.0 J/(mol K)
Rotational constants (GHz): 3.763, 1.895, 1.683

17
C5H10O2
H 0.846 -0.329 2.520
H 0.876 1.319 -1.607
H -0.543 -1.306 -0.824
O -0.885 -1.013 1.637
H 1.440 -1.722 0.649
C 0.039 0.647 -1.441
H -1.418 -0.689 2.366
H -1.381 2.068 -2.089
C 1.111 -0.707 0.420
C 0.370 -0.718 -0.919
O -0.038 1.146 1.539
H -0.454 1.316 0.686
C -1.197 1.075 -1.703
C 0.279 -0.218 1.594
H 2.001 -0.080 0.360
H 1.008 -1.222 -1.648
H -2.054 0.433 -1.542

### C=CCC[C@@H](O)OC, C6H12O2

Vibrational wavenumbers, cm⁻¹: 50, 107, 115, 158, 187, 219, 294, 344, 388, 433, 479, 574, 633, 663, 823, 894, 930, 943, 951, 1017, 1030, 1056, 1106, 1148, 1164, 1188, 1223, 1243, 1262, 1322, 1335, 1359, 1398, 1403, 1457, 1461, 1478, 1483, 1493, 1498, 1523, 1688, 3014, 3022, 3036, 3054, 3093, 3096, 3106, 3137, 3145, 3148, 3235, 3762
Zero-point energy: 462.8 kJ/mol
Entropy at 298.15 K (vibrations below 60 cm^-1 counted as 60): 395.2 J/(mol K)
Rotational constants (GHz): 3.072, 1.315, 1.209

20
C6H12O2
C -1.177 0.226 0.921
H 2.252 2.039 1.597
C -1.574 -0.020 -0.537
H 2.821 0.795 0.461
H -1.619 1.165 1.253
H -1.633 -2.226 -0.513
H 0.050 -0.794 -2.631
O 0.816 1.308 0.296
C 0.321 0.316 1.155
C -1.206 -1.381 -1.044
C 2.160 1.654 0.577
H -0.175 -2.617 -2.407
H 0.757 -1.251 0.119
H -2.658 0.094 -0.611
H -1.568 -0.567 1.560
H 2.440 2.431 -0.127
H -1.122 0.744 -1.169
O 0.991 -0.906 0.988
H 0.524 0.600 2.193
C -0.399 -1.611 -2.081